Computed bond dissociation enthalpies (isolated molecules, 298.15 K, some bonds left out, ±2 kJ/mol):

**COC(=O)C(O)C(=O)OCS(C)(=O)=O**

bond: radicals formed; bond dissociation enthalpy (kJ/mol)
O-H: COC(=O)C([O])C(=O)OCS(C)(=O)=O + [H]; 467.8
C-H: [CH2]S(=O)(=O)COC(=O)C(O)C(=O)OC + [H]; 439.2
C-H: COC(=O)C(O)C(=O)O[CH]S(C)(=O)=O + [H]; 425.8
C-O: C[O] + CS(=O)(=O)COC(=O)C(O)[C]=O; 424.7
C-H: [CH2]OC(=O)C(O)C(=O)OCS(C)(=O)=O + [H]; 423.5
C-O: COC(=O)C(O)[C]=O + CS(=O)(=O)C[O]; 420.7
C-O: [CH3] + CS(=O)(=O)COC(=O)C(O)C([O])=O; 379.7
C-O: COC(=O)C(O)C([O])=O + [CH2]S(C)(=O)=O; 377.3
C-O: COC(=O)[CH]C(=O)OCS(C)(=O)=O + [OH]; 375.6
C-H: COC(=O)[C](O)C(=O)OCS(C)(=O)=O + [H]; 346.8
C-C: COC(=O)[CH]O + CS(=O)(=O)CO[C]=O; 322.4
C-C: CO[C]=O + CS(=O)(=O)COC(=O)[CH]O; 317.7
C-S: COC(=O)C(O)C(=O)OC[S](=O)=O + [CH3]; 303.2
C-S: [CH2]OC(=O)C(O)C(=O)OC + C[S](=O)=O; 288.1

**COC(=O)C(O)C(C)(C)C**

O-H: COC(=O)C([O])C(C)(C)C + [H]; 457.0
C-H: [CH2]C(C)(C)C(O)C(=O)OC + [H]; 426.7
C-O: C[O] + CC(C)(C)C(O)[C]=O; 419.8
C-H: [CH2]OC(=O)C(O)C(C)(C)C + [H]; 417.8
C-O: COC(=O)[CH]C(C)(C)C + [OH]; 377.9
C-C: CO[C]=O + CC(C)(C)[CH]O; 377.3
C-C: COC(=O)C(O)[C](C)C + [CH3]; 362.7
C-H: COC(=O)[C](O)C(C)(C)C + [H]; 357.7
C-C: COC(=O)[CH]O + C[C](C)C; 302.7

**COC(=O)C(O)C(C)C**

O-H: COC(=O)C([O])C(C)C + [H]; 461.8
C-H: [CH2]C(C)C(O)C(=O)OC + [H]; 428.7
C-O: C[O] + CC(C)C(O)[C]=O; 426.3
C-H: [CH2]OC(=O)C(O)C(C)C + [H]; 418.0
C-H: COC(=O)C(O)[C](C)C + [H]; 408.8
C-C: CO[C]=O + CC(C)[CH]O; 382.2
C-O: COC(=O)[CH]C(C)C + [OH]; 379.8
C-O: [CH3] + CC(C)C(O)C([O])=O; 377.1
C-C: C[CH]C(O)C(=O)OC + [CH3]; 375.6
C-H: COC(=O)[C](O)C(C)C + [H]; 349.8
C-C: COC(=O)[CH]O + C[CH]C; 313.1

**COC(=O)C(O)Cc1ccccc1**

C-H: COC(=O)C(O)Cc1cc[c]cc1 + [H]; 472.1
C-H: COC(=O)C(O)Cc1[c]cccc1 + [H]; 470.7
C-H: COC(=O)C(O)Cc1c[c]ccc1 + [H]; 470.5
O-H: COC(=O)C([O])Cc1ccccc1 + [H]; 462.5
C-C: [CH2]C(O)C(=O)OC + [c]1ccccc1; 438.7
C-O: C[O] + O=[C]C(O)Cc1ccccc1; 428.5
C-H: [CH2]OC(=O)C(O)Cc1ccccc1 + [H]; 418.8
C-H: COC(=O)C(O)[CH]c1ccccc1 + [H]; 384.3
C-O: COC(=O)[CH]Cc1ccccc1 + [OH]; 380.3
C-C: CO[C]=O + O[CH]Cc1ccccc1; 380.3
C-O: [CH3] + [O]C(=O)C(O)Cc1ccccc1; 376.5
C-H: COC(=O)[C](O)Cc1ccccc1 + [H]; 351.2
C-C: COC(=O)[CH]O + [CH2]c1ccccc1; 271.3

**COC(=O)C(O)F**

O-H: COC(=O)C([O])F + [H]; 455.3
C-F: COC(=O)[CH]O + [F]; 428.7
C-O: C[O] + O=[C]C(O)F; 428.6
C-H: [CH2]OC(=O)C(O)F + [H]; 420.1
C-O: COC(=O)[CH]F + [OH]; 409.2
C-H: COC(=O)[C](O)F + [H]; 382.8
C-C: CO[C]=O + O[CH]F; 379.4

**COC(=O)C(O)NC(C)=O**

N-H: COC(=O)C(O)[N]C(C)=O + [H]; 461.4
O-H: COC(=O)C([O])NC(C)=O + [H]; 458.4
C-O: C[O] + CC(=O)NC(O)[C]=O; 427.8
C-H: [CH2]OC(=O)C(O)NC(C)=O + [H]; 418.7
C-H: [CH2]C(=O)NC(O)C(=O)OC + [H]; 412.0
C-N: COC(=O)C([NH])O + C[C]=O; 409.2
C-C: COC(=O)C(O)N[C]=O + [CH3]; 379.3
C-O: [CH3] + CC(=O)NC(O)C([O])=O; 375.7
C-C: CO[C]=O + CC(=O)N[CH]O; 356.9
C-N: COC(=O)[CH]O + CC([NH])=O; 350.5
C-O: COC(=O)[CH]NC(C)=O + [OH]; 342.9
C-H: COC(=O)[C](O)NC(C)=O + [H]; 333.5

**COC(=O)C(O)O**

O-H: COC(=O)C([O])O + [H]; 447.0
C-O: C[O] + O=[C]C(O)O; 425.5
C-H: [CH2]OC(=O)C(O)O + [H]; 418.9
C-C: CO[C]=O + O[CH]O; 379.4
C-O: COC(=O)[CH]O + [OH]; 354.6
C-H: COC(=O)[C](O)O + [H]; 345.3

**COC(=O)C(O)OC**

O-H: COC(=O)C([O])OC + [H]; 454.6
C-O: C[O] + COC(O)[C]=O; 428.5
C-H: [CH2]OC(=O)C(O)OC + [H]; 418.7
C-H: [CH2]OC(O)C(=O)OC + [H]; 408.7
C-O: CO[CH]C(=O)OC + [OH]; 378.7
C-C: CO[C]=O + CO[CH]O; 372.7
C-H: CO[C](O)C(=O)OC + [H]; 357.7
C-O: COC(=O)C([O])O + [CH3]; 356.0
C-O: COC(=O)[CH]O + C[O]; 317.6